## Conformers (calculated, isolated molecules, atoms numbered as in the SMILES, hydrogens last, ±0.004 eV)

### ClCBOc1ccccc1

{"conformer": "1", "shape": "Cl1-C2-B3-O4 112°; C2-B3-O4-C5 -176°; B3-O4-C5-C6 54°", "energy_above_the_lowest_ev": 0.000}
{"conformer": "2", "shape": "Cl1-C2-B3-O4 0°; C2-B3-O4-C5 -178°; B3-O4-C5-C6 -133°", "energy_above_the_lowest_ev": 0.008}
{"conformer": "3", "shape": "Cl1-C2-B3-O4 -104°; C2-B3-O4-C5 0°; B3-O4-C5-C6 -114°", "energy_above_the_lowest_ev": 0.027}
{"conformer": "4", "shape": "Cl1-C2-B3-O4 169°; C2-B3-O4-C5 1°; B3-O4-C5-C6 82°", "energy_above_the_lowest_ev": 0.052}

### ClCBc1cccs1

{"conformer": "1", "shape": "Cl1-C2-B3-C4 -99°; C2-B3-C4-C5 177°", "energy_above_the_lowest_ev": 0.000}
{"conformer": "2", "shape": "Cl1-C2-B3-C4 -100°; C2-B3-C4-C5 -2°", "energy_above_the_lowest_ev": 0.012}
{"conformer": "3", "shape": "Cl1-C2-B3-C4 180°; C2-B3-C4-C5 -180°", "energy_above_the_lowest_ev": 0.024}